Distorted molecules, computed positions (Å) and forces (eV/Å, ±0.009). Atoms in the order of the SMILES, hydrogens last

CO/C=C\CCl:

Energy above the relaxed shape: 1.892 eV

13
positions, forces
C 1.801 1.072 -0.993 -0.091 -1.829 5.505
O 0.421 0.747 -0.574 1.494 -1.285 1.504
C 0.401 0.014 0.661 6.384 3.964 -1.798
C -0.586 -0.659 1.049 -5.370 1.538 -7.389
C -1.873 -0.658 0.127 0.500 -2.754 4.294
Cl -2.203 -2.435 -0.208 0.003 0.553 -0.307
H 1.692 1.456 -1.892 -0.599 3.257 -3.721
H 2.397 0.200 -1.298 -0.134 -0.366 1.162
H 2.276 1.677 -0.091 -0.629 -1.006 -2.457
H 1.374 0.129 1.322 -1.959 -0.153 -1.539
H -0.617 -0.991 1.925 -0.517 -3.164 6.920
H -2.756 -0.376 0.702 0.233 0.114 0.067
H -1.874 -0.124 -0.742 0.686 1.132 -2.240

Bond to hydrogen, length, relaxed length, force on H away from its neighbour:
C1–H7 0.984 1.084 4.739
C1–H8 1.099 1.091 -0.105
C1–H9 1.185 1.090 -2.635
C3–H10 1.182 1.084 -2.488
C4–H11 0.937 1.079 7.605
C5–H12 1.091 1.085 -0.124
C5–H13 1.020 1.083 2.500

N=C(CCCl)OCF:

Energy above the relaxed shape: 0.555 eV

15
positions, forces
N 0.252 1.094 0.885 -2.994 -2.814 -2.370
C -0.225 0.145 0.061 1.389 3.681 3.707
C 0.504 -0.837 -0.772 0.698 1.066 0.364
C 2.018 -0.784 -0.674 -0.096 -0.064 1.499
Cl 2.694 0.694 -1.404 -0.016 -0.184 0.025
O -1.545 -0.033 -0.010 -0.774 -0.893 -0.583
C -2.397 0.734 0.832 1.274 -0.166 -2.568
F -2.468 0.171 1.996 -0.244 -0.866 2.341
H 1.221 1.129 0.771 1.912 0.103 -0.103
H 0.109 -1.775 -0.484 -0.128 -1.238 0.171
H 0.185 -0.631 -1.759 -0.200 -0.103 -1.313
H 2.464 -1.638 -1.137 0.201 -0.331 -0.665
H 2.365 -0.847 0.389 -0.400 0.382 -0.812
H -3.329 0.738 0.333 -1.072 -0.196 -0.350
H -1.964 1.684 0.846 0.450 1.625 0.657

Bond to hydrogen, length, relaxed length, force on H away from its neighbour:
N1–H9 0.976 1.014 1.913
C3–H10 1.058 1.092 1.192
C3–H11 1.058 1.091 1.266
C4–H12 1.069 1.085 0.636
C4–H13 1.120 1.088 -0.916
C7–H14 1.057 1.085 1.110
C7–H15 1.044 1.085 1.674

NCCC#CCCO:

Energy above the relaxed shape: 2.131 eV

19
positions, forces
N -0.198 1.786 -2.101 -1.175 -6.720 4.992
C 0.872 2.134 -1.232 3.196 1.584 -2.666
C 1.572 0.945 -0.672 2.336 -1.946 -1.003
C 0.759 0.124 0.208 1.691 1.662 -1.684
C 0.002 -0.406 0.941 -1.352 -1.454 2.732
C -0.839 -1.165 1.897 0.340 4.165 0.267
C -0.942 -2.469 1.415 -6.054 -6.176 -1.263
O -1.610 -2.555 0.105 1.073 0.106 0.959
H -0.997 1.299 -1.419 2.490 1.389 -2.392
H -0.664 2.466 -2.503 -2.362 4.550 -2.328
H 1.717 2.521 -1.950 -1.466 -0.087 1.212
H 0.739 2.910 -0.511 -0.556 0.464 0.710
H 2.577 1.245 -0.148 -1.917 -0.517 -0.962
H 1.848 0.286 -1.624 -0.327 1.215 2.017
H -1.763 -0.552 1.933 0.112 -0.977 0.333
H -0.406 -1.270 2.881 0.308 0.715 0.411
H -1.840 -3.127 1.899 2.521 1.536 0.212
H -0.052 -3.059 1.459 0.712 -0.139 -0.169
H -1.025 -2.032 -0.414 0.426 0.629 -1.380

Bond to hydrogen, length, relaxed length, force on H away from its neighbour:
N1–H9 1.158 1.013 -3.711
N1–H10 0.917 1.011 5.594
C2–H11 1.174 1.091 -1.824
C2–H12 1.068 1.095 0.886
C3–H13 1.172 1.091 -2.205
C3–H14 1.190 1.090 -2.362
C6–H15 1.109 1.091 -0.622
C6–H16 1.080 1.092 0.428
C7–H17 1.214 1.088 -2.613
C7–H18 1.069 1.093 0.663
O8–H19 0.941 0.962 1.376

O=C(C[SiH3])OO[N+](=O)[O-]:

Energy above the relaxed shape: 1.087 eV

14
positions, forces
O -1.427 -0.087 -1.229 -0.054 0.035 -0.052
C -0.871 -0.476 -0.253 0.153 -0.151 0.014
C -1.012 -0.012 1.151 -0.028 0.027 0.017
Si 0.186 1.401 1.543 0.002 -0.015 -0.028
O 0.120 -1.465 -0.283 -0.213 -0.048 0.112
O 0.321 -1.917 -1.596 -0.380 -0.125 0.824
N 1.188 -0.935 -2.307 -2.651 5.168 14.970
O 1.364 -1.266 -3.283 3.016 -5.897 -17.135
O 1.533 0.022 -1.693 0.134 0.999 1.270
H -0.822 -0.830 1.846 -0.002 0.008 -0.009
H -2.032 0.348 1.280 0.023 -0.006 0.006
H -0.131 1.876 2.901 0.004 0.001 -0.004
H -0.007 2.485 0.566 0.000 -0.003 0.011
H 1.569 0.902 1.491 -0.004 0.006 0.006

Bond to hydrogen, length, relaxed length, force on H away from its neighbour:
C3–H10 1.090 1.090 -0.012
C3–H11 1.089 1.089 -0.023
Si4–H12 1.473 1.473 -0.004
Si4–H13 1.472 1.472 -0.010
Si4–H14 1.471 1.471 -0.006